Electron affinities of radicals (computed, gas phase, 298.15 K, from a machine-learned potential, ±1.9 kJ/mol)

radical: anion | electron affinity (kJ/mol)
- C=NOC(=O)[CH]C=O: C=NOC(=O)[CH-]C=O | 292.8